# Isomers (calculated, gas phase, 298.15 K)

## C9H17NO3S (±0.2 kcal/mol)

isomer	ΔH relative to the lowest isomer listed (kcal/mol)
CC(=O)N[C@@H]1CC[C@@H](S(C)(=O)=O)CC1	0.0
CC(=O)N[C@@H]1CC[C@H](S(C)(=O)=O)CC1	0.3

## C14H20F3N3OS2 (±0.3 kcal/mol)

isomer	ΔH relative to the lowest isomer listed (kcal/mol)
C#C[C@]1(NC(=O)[C@H]2C[C@H](C)N[C@H](S)S2)C[C@@H](C(F)(F)F)CCN1	0.0
C#C[C@]1(NC(=O)[C@H]2C[C@H](C)N[C@@H](S)S2)C[C@@H](C(F)(F)F)CCN1	2.4
C#C[C@]1(NC(=O)[C@H]2C[C@@H](C)N[C@@H](S)S2)C[C@H](C(F)(F)F)CCN1	6.7

## C14H18N3OP (±0.3 kcal/mol)

isomer	ΔH relative to the lowest isomer listed (kcal/mol)
Cc1c([P@](C)CNN)c(/C=N/O)cc2ccccc12	0.0
Cc1c([P@](C)CNN)c(/C=N\O)cc2ccccc12	1.1

## C10H18F3NO2 (±0.3 kcal/mol)

isomer	ΔH relative to the lowest isomer listed (kcal/mol)
CC(C)[C@]1(CO)CC[C@H](C(F)(F)F)[C@@H](N)O1	0.0
CC(C)[C@]1(CO)CC[C@@H](C(F)(F)F)[C@H](N)O1	0.4
CC(C)[C@]1(CO)CC[C@@H](C(F)(F)F)[C@@H](N)O1	3.0
CC(C)[C@]1(CO)CC[C@H](C(F)(F)F)[C@H](N)O1	4.4

## C6H9NO3S (±0.5 kcal/mol)

isomer	ΔH relative to the lowest isomer listed (kcal/mol)
CS(=O)(=O)[C@H]1C[C@H](C#N)CO1	0.0
CS(=O)(=O)[C@H]1CO[C@H](C#N)C1	3.5
CC#CN[C@H](C(=O)O)[S@@](C)=O	27.1
C#CCS(=O)(=O)NCC(C)=O	27.1
C#CCNS(=O)(=O)CC(C)=O	28.6
C#CCN[C@H](C(=O)O)[S@](C)=O	32.5
O=C1CC[C@H](S)C[C@H]1[N+](=O)[O-]	38.4
CS[C@H]1CC[C@H]([N+](=O)[O-])C1=O	42.1

## C17H25NO4S (±1 kcal/mol)

isomer	ΔH relative to the lowest isomer listed (kcal/mol)
C#C[C@]12C[C@@H](C(C)C)CC[C@H]1C[C@H](O)C[C@@](C#N)(S(C)(=O)=O)O2	0.0
CC(=O)[C@H]1CS[C@H]([C@@](C)(C(=O)C[N+](=O)[O-])[C@@H]2CC[C@@H]3CC[C@@H]32)C1	18.1
O=[N+]([O-])c1cc(O[C@H](SC2CCCCCC2)C2CCCC2)co1	35.3

## C8H9NO3 (±0.2 kcal/mol)

isomer	ΔH relative to the lowest isomer listed (kcal/mol)
COC(=O)[C@H]1CC[C@H](C#N)C1=O	0.0
COC(=O)[C@H]1CC[C@@H](C#N)C1=O	0.4

## C15H20N6O3 (±0.3 kcal/mol)

isomer	ΔH relative to the lowest isomer listed (kcal/mol)
C[C@]1(C(=O)Nc2cc(CO)cnn2)Cc2n[nH]nc2C[C@H]1CCO	0.0
C[C@]1(C(=O)Nc2cc(CO)cnn2)Cc2n[nH]nc2C[C@@H]1CCO	1.7